## Deprotonation enthalpy by substituent (computed, isolated molecules, 298.15 K, machine-learned potential, ±2 kJ/mol)

substituent: molecule; product; deprotonation enthalpy (kJ/mol)
- cyano: N#Cc1nc(Cc2ccccc2)c[nH]1; N#Cc1nc(Cc2ccccc2)c[n-]1; 1369.5
- nitro: O=[N+]([O-])c1nc(Cc2ccccc2)c[nH]1; O=[N+]([O-])c1nc(Cc2ccccc2)c[n-]1; 1370.6
- methylsulfonyl: CS(=O)(=O)c1nc(Cc2ccccc2)c[nH]1; CS(=O)(=O)c1nc(Cc2ccccc2)c[n-]1; 1388.0
- trifluoromethyl: FC(F)(F)c1nc(Cc2ccccc2)c[nH]1; FC(F)(F)c1nc(Cc2ccccc2)c[n-]1; 1389.7
- carboxy: O=C(O)c1nc(Cc2ccccc2)c[nH]1; O=C(O)c1nc(Cc2ccccc2)c[n-]1; 1394.3
- chloro: Clc1nc(Cc2ccccc2)c[nH]1; Clc1nc(Cc2ccccc2)c[n-]1; 1406.6
- bromo: Brc1nc(Cc2ccccc2)c[nH]1; Brc1nc(Cc2ccccc2)c[n-]1; 1407.3
- formyl: O=Cc1nc(Cc2ccccc2)c[nH]1; O=Cc1nc(Cc2ccccc2)c[n-]1; 1409.4
- acetoxy: CC(=O)Oc1nc(Cc2ccccc2)c[nH]1; CC(=O)Oc1nc(Cc2ccccc2)c[n-]1; 1409.9
- fluoro: Fc1nc(Cc2ccccc2)c[nH]1; Fc1nc(Cc2ccccc2)c[n-]1; 1413.4
- ethynyl: C#Cc1nc(Cc2ccccc2)c[nH]1; C#Cc1nc(Cc2ccccc2)c[n-]1; 1417.8
- mercapto: Sc1nc(Cc2ccccc2)c[nH]1; Sc1nc(Cc2ccccc2)c[n-]1; 1419.6
- phenyl: c1ccc(Cc2c[nH]c(-c3ccccc3)n2)cc1; c1ccc(Cc2c[n-]c(-c3ccccc3)n2)cc1; 1419.9
- hydroxymethyl: OCc1nc(Cc2ccccc2)c[nH]1; OCc1nc(Cc2ccccc2)c[n-]1; 1422.7
- methoxycarbonyl: COC(=O)c1nc(Cc2ccccc2)c[nH]1; COC(=O)c1nc(Cc2ccccc2)c[n-]1; 1422.9
- acetyl: CC(=O)c1nc(Cc2ccccc2)c[nH]1; CC(=O)c1nc(Cc2ccccc2)c[n-]1; 1423.3
- carbamoyl: NC(=O)c1nc(Cc2ccccc2)c[nH]1; NC(=O)c1nc(Cc2ccccc2)c[n-]1; 1429.1
- acetamido: CC(=O)Nc1nc(Cc2ccccc2)c[nH]1; CC(=O)Nc1nc(Cc2ccccc2)c[n-]1; 1430.0
- methylthio: CSc1nc(Cc2ccccc2)c[nH]1; CSc1nc(Cc2ccccc2)c[n-]1; 1432.6
- vinyl: C=Cc1nc(Cc2ccccc2)c[nH]1; C=Cc1nc(Cc2ccccc2)c[n-]1; 1433.9
- aminomethyl: NCc1nc(Cc2ccccc2)c[nH]1; NCc1nc(Cc2ccccc2)c[n-]1; 1445.2
- dimethylamino: CN(C)c1nc(Cc2ccccc2)c[nH]1; CN(C)c1nc(Cc2ccccc2)c[n-]1; 1445.7
- hydroxy: Oc1nc(Cc2ccccc2)c[nH]1; Oc1nc(Cc2ccccc2)c[n-]1; 1445.8
- tert-butyl: CC(C)(C)c1nc(Cc2ccccc2)c[nH]1; CC(C)(C)c1nc(Cc2ccccc2)c[n-]1; 1445.9
- isopropyl: CC(C)c1nc(Cc2ccccc2)c[nH]1; CC(C)c1nc(Cc2ccccc2)c[n-]1; 1445.9
- H: c1ccc(Cc2c[nH]cn2)cc1; c1ccc(Cc2c[n-]cn2)cc1; 1447.4
- cyclopropyl: c1ccc(Cc2c[nH]c(C3CC3)n2)cc1; c1ccc(Cc2c[n-]c(C3CC3)n2)cc1; 1448.9
- methoxy: COc1nc(Cc2ccccc2)c[nH]1; COc1nc(Cc2ccccc2)c[n-]1; 1450.7
- ethyl: CCc1nc(Cc2ccccc2)c[nH]1; CCc1nc(Cc2ccccc2)c[n-]1; 1451.3
- amino: Nc1nc(Cc2ccccc2)c[nH]1; Nc1nc(Cc2ccccc2)c[n-]1; 1452.4
- methyl: Cc1nc(Cc2ccccc2)c[nH]1; Cc1nc(Cc2ccccc2)c[n-]1; 1456.0